Proton affinities (computed, isolated molecules, 298.15 K, from a machine-learned potential, ±0.4 kcal/mol):

**CCC(Cl)COC**

| ion formed | atom | proton affinity (kcal/mol) |
| --- | --- | --- |
| CCC(Cl)C[OH+]C | O | 195.9 |

**CCC(Cl)NC(C)=O**

| ion formed | atom | proton affinity (kcal/mol) |
| --- | --- | --- |
| CCC(Cl)NC(C)=[OH+] | O | 209.2 |